Computed geometry (isolated molecules, Å, at the energy minimum)

CC(=O)c1cc(C=O)cc(CN)c1, C10H11NO2

24
C10H11NO2
C 0.08 2.91 -2.36
C -0.57 1.57 -2.14
O -1.36 1.11 -2.94
C -0.23 0.81 -0.89
C 0.68 1.29 0.04
C 0.97 0.53 1.18
C 1.93 1.03 2.18
O 2.51 2.09 2.10
C 0.35 -0.69 1.38
C -0.57 -1.19 0.45
C -1.27 -2.50 0.69
N -0.35 -3.49 1.24
C -0.84 -0.43 -0.68
H -0.16 3.59 -1.55
H -0.27 3.31 -3.30
H 1.17 2.81 -2.39
H 1.18 2.24 -0.09
H 2.10 0.36 3.04
H 0.58 -1.28 2.26
H -2.06 -2.35 1.42
H -1.76 -2.81 -0.24
H -0.85 -4.32 1.52
H 0.32 -3.78 0.53
H -1.54 -0.79 -1.43

Rotational constants (GHz): 0.850, 0.640, 0.371

CC(=O)c1cc(N)cc(C(N)=O)c1, C9H10N2O2

23
C9H10N2O2
C 1.02 -0.81 -3.24
C 1.35 0.02 -2.03
O 2.32 0.75 -2.02
C 0.45 -0.06 -0.84
C -0.66 -0.91 -0.81
C -1.48 -0.97 0.31
N -2.55 -1.86 0.36
C -1.18 -0.16 1.41
C -0.07 0.68 1.39
C 0.16 1.52 2.61
N 1.39 2.09 2.72
O -0.71 1.69 3.44
C 0.74 0.74 0.26
H 1.77 -0.62 -4.01
H 1.02 -1.87 -2.99
H 0.03 -0.57 -3.63
H -0.89 -1.54 -1.66
H -2.94 -2.10 -0.53
H -3.27 -1.61 1.03
H -1.80 -0.17 2.30
H 1.58 2.58 3.58
H 2.16 1.78 2.16
H 1.59 1.40 0.19

Rotational constants (GHz): 1.086, 0.585, 0.383